**Bonds broken and formed, calculated (isolated molecules, 298.15 K, bond dissociation enthalpies in kcal/mol, ±0.5 kcal/mol)**

2-hydroxymethylthiophene, OCc1cccs1 + chlorine, ClCl → OCc1cc(Cl)cs1 + hydrogen chloride, Cl
Broken: C-H in 2-hydroxymethylthiophene, OCc1cccs1 115.5, Cl-Cl in chlorine, ClCl 57.8
Formed: C-Cl in OCc1cc(Cl)cs1 97.9, H-Cl in hydrogen chloride, Cl 103.0
ΔH = 173.3 - 200.9 = -27.6 kcal/mol